Computed heats of reaction (gas phase, 298.15 K, from a machine-learned potential, ±0.03 eV)

| reaction | type | ΔH (eV) | ΔG (eV) |
| --- | --- | --- | --- |
| Nc1cc(S)on1 + ClCl (chlorine) ⇌ Nc1noc(S)c1Cl + Cl (hydrogen chloride) | chlorination of the aromatic ring | -1.125 | -1.083 |
| Nc1cc(S)on1 + O[N+](=O)[O-] (nitric acid) ⇌ Nc1noc(S)c1[N+](=O)[O-] + O (water) | nitration of the aromatic ring with nitric acid | -1.300 | -1.181 |
| Nc1ccno1 + O[N+](=O)[O-] (nitric acid) ⇌ Nc1cc([N+](=O)[O-])no1 + O (water) | nitration of the aromatic ring with nitric acid | -0.984 | -0.937 |
| Nc1ccno1 + ClCl (chlorine) ⇌ Nc1cc(Cl)no1 + Cl (hydrogen chloride) | chlorination of the aromatic ring | -1.167 | -1.148 |
| Nc1ccno1 + ClCl (chlorine) ⇌ Nc1oncc1Cl + Cl (hydrogen chloride) | chlorination of the aromatic ring | -1.098 | -1.082 |
| Nc1ccno1 + O[N+](=O)[O-] (nitric acid) ⇌ Nc1oncc1[N+](=O)[O-] + O (water) | nitration of the aromatic ring with nitric acid | -1.371 | -1.310 |